## Conformers of FC(F)(F)Oc1ccc(Cc2ccccc2)o1, computed (isolated molecules, atoms numbered as in the SMILES, hydrogens last, from a machine-learned potential, ±0.1 kcal/mol)

conformer: shape | relative energy (kcal/mol)
1: F1-C2-O5-C6 -65°; C2-O5-C6-C7 89°; C8-C9-C10-C11 -100°; C9-C10-C11-C12 -59° | 0.00
2: F1-C2-O5-C6 -179°; C2-O5-C6-C7 -5°; C8-C9-C10-C11 0°; C9-C10-C11-C12 -95° | 0.23
3: F1-C2-O5-C6 -60°; C2-O5-C6-C7 -2°; C8-C9-C10-C11 112°; C9-C10-C11-C12 137° | 0.74
4: F1-C2-O5-C6 -60°; C2-O5-C6-C7 0°; C8-C9-C10-C11 -116°; C9-C10-C11-C12 -123° | 0.74
5: F1-C2-O5-C6 -60°; C2-O5-C6-C7 -8°; C8-C9-C10-C11 105°; C9-C10-C11-C12 -106° | 0.95